**Electron affinities of radicals, computed (gas phase, 298.15 K, ±2 kJ/mol)**

radical,anion,electron affinity (kJ/mol)
[CH2]C(=O)c1c[nH]c2cc(O)ccc12,[CH2-]C(=O)c1c[nH]c2cc(O)ccc12,179.4
[CH2]C(=O)c1c[nH]c2cc(F)ccc12,[CH2-]C(=O)c1c[nH]c2cc(F)ccc12,190.1
[CH2]C(=O)c1c[nH]c2cc(S)ccc12,[CH2-]C(=O)c1c[nH]c2cc(S)ccc12,192.2
[CH2]C(=O)c1c[nH]c2cc(Cl)ccc12,[CH2-]C(=O)c1c[nH]c2cc(Cl)ccc12,195.0
CC(=O)c1c[nH]c2cc([O])ccc12,CC(=O)c1c[nH]c2cc([O-])ccc12,223.7
CC(=O)c1c[nH]c2cc([S])ccc12,CC(=O)c1c[nH]c2cc([S-])ccc12,234.2
CC(=O)C1=C[N]c2cc(O)ccc21,CC(=O)c1c[n-]c2cc(O)ccc12,286.0
CC(=O)C1=C[N]c2cc(S)ccc21,CC(=O)c1c[n-]c2cc(S)ccc12,306.3
CC(=O)C1=C[N]c2cc(F)ccc21,CC(=O)c1c[n-]c2cc(F)ccc12,308.7
CC(=O)C1=C[N]c2cc(Cl)ccc21,CC(=O)c1c[n-]c2cc(Cl)ccc12,318.1